Electron affinities of radicals, computed (gas phase, 298.15 K, ±0.5 kcal/mol)

radical,anion,electron affinity (kcal/mol)
[C]#CCCC(C)SC,[C-]#CCCC(C)SC,71.4
CN(C)c1cc([NH])cc(C#N)c1,CN(C)c1cc([NH-])cc(C#N)c1,51.0
[C]#CCCC(CN)CCO,[C-]#CCCC(CN)CCO,69.3
C#CCCC(CN)CC[O],C#CCCC(CN)CC[O-],53.6
C=C(C)[CH]C(=O)N=CS(C)(=O)=O,C=C(C)[CH-]C(=O)N=CS(C)(=O)=O,62.7
[CH2]S(=O)(=O)C=NC(=O)CC(=C)C,C=C(C)CC(=O)N=CS([CH2-])(=O)=O,70.7
[O]C(=O)C=CC(F)F,O=C([O-])C=CC(F)F,90.6
[NH]C(=O)C1CC(=O)N(CO)C1,[NH-]C(=O)C1CC(=O)N(CO)C1,78.3
NC(=O)[C]1CC(=O)N(CO)C1,NC(=O)[C-]1CC(=O)N(CO)C1,44.1
NC(=O)C1[CH]C(=O)N(CO)C1,NC(=O)C1[CH-]C(=O)N(CO)C1,50.4
NC(=O)C1CC(=O)N(C[O])C1,NC(=O)C1CC(=O)N(C[O-])C1,77.5